Conformers of O=CN(CCO)Cc1ccco1, computed (isolated molecules, atoms numbered as in the SMILES, hydrogens last, from a machine-learned potential, ±0.4 kJ/mol)

conformer: shape | energy above the lowest (kJ/mol)
1: O1-C2-N3-C4 169°; C2-N3-C4-C5 -99°; N3-C4-C5-O6 57°; C4-C5-O6-H18 -78°; C2-N3-C7-C8 82° | 0.00
2: O1-C2-N3-C4 7°; C2-N3-C4-C5 -82°; N3-C4-C5-O6 75°; C4-C5-O6-H18 -20°; C2-N3-C7-C8 -111°; hydrogen bond O6-H···O1 1.90 Å | 2.31
3: O1-C2-N3-C4 2°; C2-N3-C4-C5 -71°; N3-C4-C5-O6 85°; C4-C5-O6-H18 -38°; C2-N3-C7-C8 107°; hydrogen bond O6-H···O1 1.90 Å | 3.39
4: O1-C2-N3-C4 2°; C2-N3-C4-C5 -85°; N3-C4-C5-O6 56°; C4-C5-O6-H18 20°; C2-N3-C7-C8 119°; hydrogen bond O6-H···O1 2.01 Å | 3.88
5: O1-C2-N3-C4 -4°; C2-N3-C4-C5 57°; N3-C4-C5-O6 -91°; C4-C5-O6-H18 54°; C2-N3-C7-C8 -114°; hydrogen bond O6-H···O1 1.86 Å | 5.41